## Proton affinities, calculated (isolated molecules, 298.15 K, ±2 kJ/mol)

### CC(=O)Nc1c[nH]cn1

ion formed,atom,proton affinity (kJ/mol)
CC(=O)Nc1c[nH]c[nH+]1,N,955.7
CC(=[OH+])Nc1c[nH]cn1,O,939.2

### C#Cc1cccc2ccc(C(N)=O)cc12

ion formed,atom,proton affinity (kJ/mol)
C#Cc1cccc2ccc(C(N)=[OH+])cc12,O,903.2

### Nc1cc(N)[nH]n1

ion formed,atom,proton affinity (kJ/mol)
Nc1cc(N)[nH+][nH]1,N,968.7
Nc1cc([NH3+])n[nH]1,N,899.6
Nc1cc([NH3+])[nH]n1,N,838.3

### C1CC(C2CO2)C1

ion formed,atom,proton affinity (kJ/mol)
C1CC(C2C[OH+]2)C1,O,812.8

### O=C(c1ccccn1)C1CCSCO1

ion formed,atom,proton affinity (kJ/mol)
O=C(c1cccc[nH+]1)C1CCSCO1,N,950.8
[OH+]=C(c1ccccn1)C1CCSCO1,O,886.1
O=C(c1ccccn1)C1CC[SH+]CO1,S,863.3

### COC(=O)c1c[nH]c2cc(C=O)ccc12

ion formed,atom,proton affinity (kJ/mol)
COC(=O)c1c[nH]c2cc(C=[OH+])ccc12,O,880.6
COC(=[OH+])c1c[nH]c2cc(C=O)ccc12,O,866.7

### C#CC1CCC1=O

ion formed,atom,proton affinity (kJ/mol)
C#CC1CCC1=[OH+],O,803.6

### O=CN1CCOC([N+](=O)[O-])C1

ion formed,atom,proton affinity (kJ/mol)
O=[N+]([O-])C1CN(C=[OH+])CCO1,O,863.6
O=CN1CC[OH+]C([N+](=O)[O-])C1,O,740.1

### CS(=O)(=O)CC(=O)NCN

ion formed,atom,proton affinity (kJ/mol)
CS(=O)(=O)CC(=O)NC[NH3+],N,928.3
CS(=O)(=O)CC(=[OH+])NCN,O,905.9

### CN1CCC(S(C)(=O)=O)C1

ion formed,atom,proton affinity (kJ/mol)
C[NH+]1CCC(S(C)(=O)=O)C1,N,963.8

### C#CCC=CSCC=C

ion formed,atom,proton affinity (kJ/mol)
C#CCC=C[SH+]CC=C,S,846.9

### COC(=O)c1cc2ccc(S(C)(=O)=O)cc2o1

ion formed,atom,proton affinity (kJ/mol)
COC(=[OH+])c1cc2ccc(S(C)(=O)=O)cc2o1,O,839.4
COC(=O)c1cc2ccc(S(C)(=O)=[OH+])cc2o1,O,830.0
C[OH+]C(=O)c1cc2ccc(S(C)(=O)=O)cc2o1,O,750.5